Proton affinities, computed (gas phase, 298.15 K, from a machine-learned potential, ±2 kJ/mol)

COC1(F)CCNCC1:

{"ion_formed": "COC1(F)CC[NH2+]CC1", "atom": "N", "proton_affinity_kj_per_mol": 937}

COC1(F)CCOC1:

{"ion_formed": "COC1(F)CC[OH+]C1", "atom": "O", "proton_affinity_kj_per_mol": 804}
{"ion_formed": "C[OH+]C1(F)CCOC1", "atom": "O", "proton_affinity_kj_per_mol": 778}

COC1(NC(C)=O)CC1:

{"ion_formed": "COC1(NC(C)=[OH+])CC1", "atom": "O", "proton_affinity_kj_per_mol": 895}